Computed weakest bonds of unstable molecules (gas phase, 298.15 K, ±1.8 kJ/mol):

molecule	weakest bond	bond dissociation enthalpy (kJ/mol)
COOCCN	O-O	161
OOCB(O)O	O-O	161